Geometry and vibrations (computed, isolated molecules, Å, at the energy minimum)

CC/C=[O+]/[O-], C3H6O2

11
CC/C=[O+]/[O-]
H -0.041 -0.827 -1.305
H -1.527 -0.446 -0.437
O 1.626 -1.988 1.905
H -0.725 1.583 -1.605
O 1.067 -1.587 0.730
C -0.225 1.253 -0.697
H -0.620 1.832 0.136
H -0.096 -0.338 1.767
C -0.454 -0.244 -0.484
C 0.160 -0.710 0.781
H 0.836 1.472 -0.791

Harmonic vibrations (cm^-1): 75, 191, 210, 330, 408, 544, 778, 887, 912, 931, 1036, 1089, 1182, 1282, 1315, 1360, 1420, 1480, 1506, 1510, 1525, 3043, 3051, 3112, 3133, 3139, 3163
Zero-point energy: 231 kJ/mol
Entropy at 298.15 K (vibrations below 60 cm^-1 counted as 60): 319.4 J/(mol K)
Rotational constants (GHz): 20.332, 2.359, 2.289

CC/C=[O+]\[O-], C3H6O2

11
CC/C=[O+]\[O-]
H 0.967 0.559 1.654
C 0.369 0.376 -1.046
H -1.232 -0.615 -0.180
O 0.354 -0.084 -2.227
H -0.602 1.316 1.375
H 0.834 1.351 -0.977
C -0.196 -0.376 0.082
H 0.299 -1.352 0.093
H -0.504 -0.228 2.211
C -0.075 0.363 1.405
O -0.215 -1.308 -2.390

Harmonic vibrations (cm^-1): 101, 208, 223, 364, 454, 694, 702, 806, 898, 937, 1061, 1095, 1151, 1255, 1311, 1342, 1429, 1446, 1508, 1514, 1535, 3026, 3048, 3049, 3120, 3138, 3193
Zero-point energy: 231 kJ/mol
Entropy at 298.15 K (vibrations below 60 cm^-1 counted as 60): 313.9 J/(mol K)
Rotational constants (GHz): 16.009, 2.852, 2.493